# Reaction thermochemistry (computed, gas phase, 298.15 K, from a machine-learned potential, ±0.7 kcal/mol)

reaction: type | ΔH (kcal/mol) | ΔG (kcal/mol)
CC(=O)NC1CC1c1ccccc1 + water, O → acetic acid, CC(=O)O + NC1CC1c1ccccc1: hydrolysis of the C(=O)-N bond | 5.3 | 4.1
CC(=O)NC1CC1c1ccccc1 + hydrogen, [H][H] → CC(=O)NCC(C)c1ccccc1: opening of the three-membered ring with hydrogen | -36.8 | -28.6
C=CCN(C)C(=O)CN(C)C + water, O → C=CCNC + CN(C)CC(=O)O: hydrolysis of the C(=O)-N bond | 6.0 | 4.4
C=CCN(C)C(=O)CN(C)C + 1,3-butadiene, C=CC=C → CN(C)CC(=O)N(C)CC1CC=CCC1: Diels-Alder reaction with 1,3-butadiene | -40.2 | -25.1
O=C(O)COC(=O)CO + methane, C → CCOC(=O)CO + formic acid, O=CO: exchange of groups with methane | 5.3 | 3.1
O=C(O)COC(=O)CO + chlorine, ClCl → O=C(CO)OC(Cl)C(=O)O + hydrogen chloride, Cl: chlorination of a saturated carbon | -23.7 | -23.2
CC(C)CCCCO[N+](=O)[O-] + water, O → CC(C)CCCCO + nitric acid, O[N+](=O)[O-]: hydrolysis of the nitrate | 6.8 | 5.1
CC(C)CCCCO[N+](=O)[O-] + methane, C → CCCC(C)C + ethyl nitrate, CCO[N+](=O)[O-]: exchange of groups with methane | 2.7 | 0.2
C#Cc1cccnc1C(C)C + hydrogen, [H][H] → C=Cc1cccnc1C(C)C: hydrogenation of the C#C bond to C=C | -39.3 | -30.3
C#Cc1cccnc1C(C)C + nitric acid, O[N+](=O)[O-] → C#Cc1c([N+](=O)[O-])ccnc1C(C)C + water, O: nitration of the aromatic ring with nitric acid | -23.9 | -22.5
CC(C)COC(=O)CBr + ammonia, N → CC(C)COC(=O)CN + hydrogen bromide, Br: exchange of bromine for amino | 1.1 | 1.0
CC(C)COC(=O)CBr + chlorine, ClCl → CC(C)C(Cl)OC(=O)CBr + hydrogen chloride, Cl: chlorination of a saturated carbon | -30.2 | -29.5
COC(C=O)C=COC(F)(F)F + hydroxylamine, NO → COC(C=COC(F)(F)F)C=NO + water, O: oxime formation | -14.2 | -12.6
COC(C=O)C=COC(F)(F)F + methylamine, CN → CN=CC(C=COC(F)(F)F)OC + water, O: imine formation with methylamine | -6.5 | -5.0
COCc1cccc(CC2CC2)c1 + chlorine, ClCl → COCc1cccc(CC2CC2)c1Cl + hydrogen chloride, Cl: chlorination of the aromatic ring | -30.2 | -29.5
COCc1cccc(CC2CC2)c1 + chlorine, ClCl → COCc1ccc(Cl)c(CC2CC2)c1 + hydrogen chloride, Cl: chlorination of the aromatic ring | -30.1 | -29.4